**Tautomeric equilibria (computed, isolated molecules, 298.15 K, from a machine-learned potential, ±0.4 kcal/mol)**

tautomer A	tautomer B	ΔH (A to B) (kcal/mol)	ΔG (A to B) (kcal/mol)
C#Cc1ncc(N)[nH]1	C#Cc1nc(N)c[nH]1	-2.5	-2.2
C=C(O)C=CCC#N	CC(=O)C=CCC#N	-9.4	-10.0
C=C(O)CC=CC#N	CC(=O)C=CCC#N	-11.1	-11.7
CC(O)=CC=CC#N	CC(=O)C=CCC#N	-3.9	-4.3
CC(=O)CC=CC#N	CC(=O)C=CCC#N	0.5	0.6
OC=C(O)ON=CF	O=C(CO)ON=CF	-21.8	-22.1
O=CC(O)ON=CF	O=C(CO)ON=CF	-12.5	-12.6
C=C(O)OC(N)(O)CO	CC(=O)OC(N)(O)CO	-24.5	-25.5
CC=C(O)c1nnon1	CCC(=O)c1nnon1	-4.4	-4.7
COC(O)=CN=CCS	COC(=O)CN=CCS	-16.9	-17.0
C=C(O)NCC#CCC	CCC#CCNC(C)=O	-24.5	-25.5
CCC#CCN=C(C)O	CCC#CCNC(C)=O	-12.9	-13.6
NC(O)C=CO	NC(O)CC=O	-7.4	-7.7